Proton affinities (computed, isolated molecules, 298.15 K, ±0.5 kcal/mol)

**COC(=O)C=C(C)Cl**

| ion formed | atom | proton affinity (kcal/mol) |
| --- | --- | --- |
| COC(=[OH+])C=C(C)Cl | O | 204.3 |
| C[OH+]C(=O)C=C(C)Cl | O | 182.0 |

**C=CCC(=O)COC**

| ion formed | atom | proton affinity (kcal/mol) |
| --- | --- | --- |
| C=CCC(=[OH+])COC | O | 204.4 |
| C=CCC(=O)C[OH+]C | O | 200.1 |

**O=CCNC(=O)NCC=O**

| ion formed | atom | proton affinity (kcal/mol) |
| --- | --- | --- |
| O=CCNC(=[OH+])NCC=O | O | 216.2 |

**CC(C)c1coc(-c2ccccc2)n1**

| ion formed | atom | proton affinity (kcal/mol) |
| --- | --- | --- |
| CC(C)c1coc(-c2ccccc2)[nH+]1 | N | 224.5 |